# Calculated bonds broken and formed (gas phase, 298.15 K, bond dissociation enthalpies in kJ/mol, ±2 kJ/mol)

CCC1CCN(C(C)C)C(=O)C1 + chlorine, ClCl -> hydrogen chloride, Cl + CC(C)N1CCC(CCCl)CC1=O: ΔH -119.2 kJ/mol
  broken: H-C in CCC1CCN(C(C)C)C(=O)C1 422.7, Cl-Cl in chlorine, ClCl 242.0
  formed: H-Cl in hydrogen chloride, Cl 431.1, C-Cl in CC(C)N1CCC(CCCl)CC1=O 352.8